Torsional energies (computed, gas phase, the rest relaxed at each angle, atoms numbered as in the SMILES, hydrogens last, ±0.4 kJ/mol)

CSCCF

C1-S2-C3-C4 angle (degrees)  relative energy (kJ/mol)
0                            20.2
30                           12.0
60                           1.8
90                           0.8
120                          6.1
150                          5.6
180                          4.0
210                          5.6
240                          6.1
270                          0.8
300                          1.8
330                          12.0

C=CC(=C)[SiH3]

C1-C2-C3-C4 angle (degrees)  relative energy (kJ/mol)
0                            16.4
30                           12.3
60                           12.9
90                           18.7
120                          16.4
150                          5.7
180                          0.0
210                          5.7
240                          16.4
270                          18.7
300                          12.9
330                          12.3

O=C=NCC(F)F

C2-N3-C4-C5 angle (degrees)  relative energy (kJ/mol)
0                            3.6
30                           1.5
60                           0.0
90                           0.5
120                          1.7
150                          2.6
180                          3.3
210                          2.6
240                          1.7
270                          0.5
300                          0.0
330                          1.5

CC#Cc1ccc(C(=O)O)o1

C6-C7-C8-O9 angle (degrees)  relative energy (kJ/mol)
0                            0.0
30                           6.4
60                           24.1
90                           40.3
120                          29.1
150                          19.5
180                          17.6
210                          19.5
240                          29.1
270                          40.3
300                          24.1
330                          6.4

C[C@@H]1C=C1Cc1ccccc1

C4-C5-C6-C7 angle (degrees)  relative energy (kJ/mol)
0                            3.8
30                           1.8
60                           0.0
90                           0.1
120                          0.0
150                          1.8
180                          3.8
210                          1.7
240                          0.0
270                          0.1
300                          0.1
330                          1.9